Calculated isomers of C6H8FNO2 (gas phase, 298.15 K, ±0.8 kJ/mol)

isomer: ΔH relative to the lowest isomer listed (kJ/mol)
C=CO[C@@H](/C=C/F)C(N)=O: 0
C=CO[C@@H](/C=C\F)C(N)=O: 0